**Calculated bonds broken and formed (isolated molecules, 298.15 K, bond dissociation enthalpies in kJ/mol, ±3 kJ/mol)**

CN(C)c1cccc2ccc(C=O)cc12 + ClCl → CN(C)c1cccc2ccc(Cl)cc12 + O=CCl: ΔH -92 kJ/mol
  broken: C-C in CN(C)c1cccc2ccc(C=O)cc12 419, Cl-Cl in ClCl 242
  formed: C-Cl in CN(C)c1cccc2ccc(Cl)cc12 406, C-Cl in O=CCl 347